Effects of one substituent, computed (isolated molecules, 298.15 K, ±2 kJ/mol):

**Addition of methanol to the carbonyl group with CO**

substituent: molecule, product, reaction enthalpy (kJ/mol)
- methoxycarbonyl: COC(=O)CC(C#N)CC=O, COC(=O)CC(C#N)CC(O)OC, -54
- H: CC(C#N)CC=O, COC(O)CC(C)C#N, -54
- 4-methylphenyl: Cc1ccc(CC(C#N)CC=O)cc1, COC(O)CC(C#N)Cc1ccc(C)cc1, -52
- phenyl: N#CC(CC=O)Cc1ccccc1, COC(O)CC(C#N)Cc1ccccc1, -52
- chloro: N#CC(CCl)CC=O, COC(O)CC(C#N)CCl, -51
- acetamido: CC(=O)NCC(C#N)CC=O, COC(O)CC(C#N)CNC(C)=O, -49
- tert-butyl: CC(C)(C)CC(C#N)CC=O, COC(O)CC(C#N)CC(C)(C)C, -48

**Bond dissociation enthalpy**

substituent: molecule, product, bond dissociation enthalpy (kJ/mol)
- ethyl: CCc1ccccc1CN, CCc1c[c]ccc1CN + [H], 470
- amino: NCc1ccccc1N, NCc1cc[c]cc1N + [H], 470
- isopropyl: CC(C)c1ccccc1CN, CC(C)c1c[c]ccc1CN + [H], 470
- benzyl: NCc1ccccc1Cc1ccccc1, NCc1cc[c]cc1Cc1ccccc1 + [H], 471
- hydroxymethyl: NCc1ccccc1CO, NCc1cc[c]cc1CO + [H], 471
- carbamoyl: NCc1ccccc1C(N)=O, NCc1cc[c]cc1C(N)=O + [H], 473
- ethynyl: C#Cc1ccccc1CN, C#Cc1c[c]ccc1CN + [H], 473
- chloro: NCc1ccccc1Cl, NCc1cc[c]cc1Cl + [H], 473
- acetoxy: CC(=O)Oc1ccccc1CN, CC(=O)Oc1c[c]ccc1CN + [H], 474
- formyl: NCc1ccccc1C=O, NCc1cc[c]cc1C=O + [H], 474
- methylsulfonyl: CS(=O)(=O)c1ccccc1CN, CS(=O)(=O)c1c[c]ccc1CN + [H], 475
- nitro: NCc1ccccc1[N+](=O)[O-], NCc1cc[c]cc1[N+](=O)[O-] + [H], 476

- acetoxy: CC(=O)OCC(=O)C(=O)CN, CC(=O)OCC(=O)C(=O)[CH]N + [H], 296
- chloromethyl: NCC(=O)C(=O)CCCl, N[CH]C(=O)C(=O)CCCl + [H], 297
- H: CC(=O)C(=O)CN, CC(=O)C(=O)[CH]N + [H], 299
- cyclobutyl: NCC(=O)C(=O)CC1CCC1, N[CH]C(=O)C(=O)CC1CCC1 + [H], 299
- acetyl: CC(=O)CC(=O)C(=O)CN, CC(=O)CC(=O)C(=O)[CH]N + [H], 299
- 4-methylphenyl: Cc1ccc(CC(=O)C(=O)CN)cc1, Cc1ccc(CC(=O)C(=O)[CH]N)cc1 + [H], 300
- methylthio: CSCC(=O)C(=O)CN, CSCC(=O)C(=O)[CH]N + [H], 301